Calculated proton affinities (gas phase, 298.15 K, from a machine-learned potential, ±2 kJ/mol)

C#CCC(=C=O)c1ccccc1

ion formed: atom; proton affinity (kJ/mol)
C#CCC(=C=[OH+])c1ccccc1: O; 712.6

COC(=O)c1nc(O)cs1

COC(=O)c1[nH+]c(O)cs1: N; 896.8
COC(=[OH+])c1nc(O)cs1: O; 855.2
C[OH+]C(=O)c1nc(O)cs1: O; 773.0
COC(=O)c1nc([OH2+])cs1: O; 713.2

O=C=NCC1CCC1

O=C=[NH+]CC1CCC1: N; 794.1
[OH+]=C=NCC1CCC1: O; 744.4

O=C1C=CC(=O)C([N+](=O)[O-])=C1

O=C1C=CC(=[OH+])C([N+](=O)[O-])=C1: O; 796.3
O=C1C=CC(=[OH+])C=C1[N+](=O)[O-]: O; 753.2